Calculated effects of one substituent (gas phase, 298.15 K, from a machine-learned potential, ±0.6 kcal/mol)

**Bond dissociation enthalpy**

{"substituent": "carbamoyl", "molecule": "NC(=O)CC(=S)Oc1ccccc1", "product": "[CH2]C(N)=O + S=[C]Oc1ccccc1", "bond_dissociation_enthalpy_kcal_per_mol": 85.1}
{"substituent": "methylthio", "molecule": "CSCC(=S)Oc1ccccc1", "product": "[CH2]SC + S=[C]Oc1ccccc1", "bond_dissociation_enthalpy_kcal_per_mol": 81.4}
{"substituent": "aminomethyl", "molecule": "NCCC(=S)Oc1ccccc1", "product": "[CH2]CN + S=[C]Oc1ccccc1", "bond_dissociation_enthalpy_kcal_per_mol": 89.7}
{"substituent": "2-thienyl", "molecule": "S=C(Cc1cccs1)Oc1ccccc1", "product": "S=[C]Oc1ccccc1 + [CH2]c1cccs1", "bond_dissociation_enthalpy_kcal_per_mol": 73.7}
{"substituent": "methoxymethyl", "molecule": "COCCC(=S)Oc1ccccc1", "product": "[CH2]COC + S=[C]Oc1ccccc1", "bond_dissociation_enthalpy_kcal_per_mol": 89.8}

**Deprotonation enthalpy**

{"substituent": "cyclopropyl", "molecule": "C=CC(OC(=O)CC1CC1)C(N)=O", "product": "C=C[C-](OC(=O)CC1CC1)C(N)=O", "deprotonation_enthalpy_kcal_per_mol": 354.8}
{"substituent": "mercapto", "molecule": "C=CC(OC(=O)CS)C(N)=O", "product": "C=C[C-](OC(=O)CS)C(N)=O", "deprotonation_enthalpy_kcal_per_mol": 351.3}
{"substituent": "4-aminophenyl", "molecule": "C=CC(OC(=O)Cc1ccc(N)cc1)C(N)=O", "product": "C=C[C-](OC(=O)Cc1ccc(N)cc1)C(N)=O", "deprotonation_enthalpy_kcal_per_mol": 357.6}
{"substituent": "allyl", "molecule": "C=CCCC(=O)OC(C=C)C(N)=O", "product": "C=CCCC(=O)O[C-](C=C)C(N)=O", "deprotonation_enthalpy_kcal_per_mol": 356.2}
{"substituent": "methylthio", "molecule": "C=CC(OC(=O)CSC)C(N)=O", "product": "C=C[C-](OC(=O)CSC)C(N)=O", "deprotonation_enthalpy_kcal_per_mol": 354.0}

{"substituent": "benzyl", "molecule": "O=C(O)CNC(=O)NCCc1ccccc1", "product": "O=C(O)[CH-]NC(=O)NCCc1ccccc1", "deprotonation_enthalpy_kcal_per_mol": 358.2}
{"substituent": "phenyl", "molecule": "O=C(O)CNC(=O)NCc1ccccc1", "product": "O=C(O)[CH-]NC(=O)NCc1ccccc1", "deprotonation_enthalpy_kcal_per_mol": 351.8}
{"substituent": "formyl", "molecule": "O=CCNC(=O)NCC(=O)O", "product": "O=CCNC(=O)N[CH-]C(=O)O", "deprotonation_enthalpy_kcal_per_mol": 354.4}
{"substituent": "cyano", "molecule": "N#CCNC(=O)NCC(=O)O", "product": "N#CCNC(=O)N[CH-]C(=O)O", "deprotonation_enthalpy_kcal_per_mol": 344.8}
{"substituent": "cyclopropyl", "molecule": "O=C(O)CNC(=O)NCC1CC1", "product": "O=C(O)[CH-]NC(=O)NCC1CC1", "deprotonation_enthalpy_kcal_per_mol": 361.3}